**Bond dissociation enthalpy by substituent (computed, isolated molecules, 298.15 K, machine-learned potential, ±0.02 eV)**

{"substituent": "benzyl", "molecule": "CC(CCc1ccccc1)P(=O)(O)O", "product": "[CH3] + O=P(O)(O)[CH]CCc1ccccc1", "bond_dissociation_enthalpy_ev": 3.756}
{"substituent": "methyl", "molecule": "CCC(C)P(=O)(O)O", "product": "CC[CH]P(=O)(O)O + [CH3]", "bond_dissociation_enthalpy_ev": 3.797}
{"substituent": "acetyl", "molecule": "CC(=O)CC(C)P(=O)(O)O", "product": "CC(=O)C[CH]P(=O)(O)O + [CH3]", "bond_dissociation_enthalpy_ev": 3.812}
{"substituent": "formyl", "molecule": "CC(CC=O)P(=O)(O)O", "product": "[CH3] + O=CC[CH]P(=O)(O)O", "bond_dissociation_enthalpy_ev": 3.813}
{"substituent": "H", "molecule": "CC(C)P(=O)(O)O", "product": "[CH3] + C[CH]P(=O)(O)O", "bond_dissociation_enthalpy_ev": 3.813}
{"substituent": "trifluoromethyl", "molecule": "CC(CC(F)(F)F)P(=O)(O)O", "product": "[CH3] + O=P(O)(O)[CH]CC(F)(F)F", "bond_dissociation_enthalpy_ev": 3.839}
{"substituent": "carbamoyl", "molecule": "CC(CC(N)=O)P(=O)(O)O", "product": "[CH3] + NC(=O)C[CH]P(=O)(O)O", "bond_dissociation_enthalpy_ev": 3.841}
{"substituent": "hydroxy", "molecule": "CC(CO)P(=O)(O)O", "product": "[CH3] + O=P(O)(O)[CH]CO", "bond_dissociation_enthalpy_ev": 3.888}

{"substituent": "H", "molecule": "ClCCc1ccccc1", "product": "ClCCc1[c]cccc1 + [H]", "bond_dissociation_enthalpy_ev": 4.885}
{"substituent": "methylsulfonyl", "molecule": "CS(=O)(=O)c1cccc(CCCl)c1", "product": "CS(=O)(=O)c1cc[c]c(CCCl)c1 + [H]", "bond_dissociation_enthalpy_ev": 4.887}
{"substituent": "acetyl", "molecule": "CC(=O)c1cccc(CCCl)c1", "product": "CC(=O)c1cc[c]c(CCCl)c1 + [H]", "bond_dissociation_enthalpy_ev": 4.888}
{"substituent": "carboxy", "molecule": "O=C(O)c1cccc(CCCl)c1", "product": "O=C(O)c1cc[c]c(CCCl)c1 + [H]", "bond_dissociation_enthalpy_ev": 4.894}
{"substituent": "benzyl", "molecule": "ClCCc1cccc(Cc2ccccc2)c1", "product": "ClCCc1[c]ccc(Cc2ccccc2)c1 + [H]", "bond_dissociation_enthalpy_ev": 4.894}
{"substituent": "aminomethyl", "molecule": "NCc1cccc(CCCl)c1", "product": "NCc1cc[c]c(CCCl)c1 + [H]", "bond_dissociation_enthalpy_ev": 4.895}
{"substituent": "cyano", "molecule": "N#Cc1cccc(CCCl)c1", "product": "N#Cc1cc[c]c(CCCl)c1 + [H]", "bond_dissociation_enthalpy_ev": 4.897}
{"substituent": "hydroxymethyl", "molecule": "OCc1cccc(CCCl)c1", "product": "OCc1cc[c]c(CCCl)c1 + [H]", "bond_dissociation_enthalpy_ev": 4.897}
{"substituent": "ethyl", "molecule": "CCc1cccc(CCCl)c1", "product": "CCc1cc[c]c(CCCl)c1 + [H]", "bond_dissociation_enthalpy_ev": 4.898}
{"substituent": "isopropyl", "molecule": "CC(C)c1cccc(CCCl)c1", "product": "CC(C)c1cc[c]c(CCCl)c1 + [H]", "bond_dissociation_enthalpy_ev": 4.899}
{"substituent": "tert-butyl", "molecule": "CC(C)(C)c1cccc(CCCl)c1", "product": "CC(C)(C)c1cc[c]c(CCCl)c1 + [H]", "bond_dissociation_enthalpy_ev": 4.900}
{"substituent": "methyl", "molecule": "Cc1cccc(CCCl)c1", "product": "Cc1cc[c]c(CCCl)c1 + [H]", "bond_dissociation_enthalpy_ev": 4.900}
{"substituent": "phenyl", "molecule": "ClCCc1cccc(-c2ccccc2)c1", "product": "ClCCc1[c]ccc(-c2ccccc2)c1 + [H]", "bond_dissociation_enthalpy_ev": 4.902}
{"substituent": "trifluoromethyl", "molecule": "FC(F)(F)c1cccc(CCCl)c1", "product": "FC(F)(F)c1cc[c]c(CCCl)c1 + [H]", "bond_dissociation_enthalpy_ev": 4.905}
{"substituent": "bromo", "molecule": "ClCCc1cccc(Br)c1", "product": "ClCCc1[c]ccc(Br)c1 + [H]", "bond_dissociation_enthalpy_ev": 4.917}
{"substituent": "methylthio", "molecule": "CSc1cccc(CCCl)c1", "product": "CSc1cc[c]c(CCCl)c1 + [H]", "bond_dissociation_enthalpy_ev": 4.918}
{"substituent": "acetoxy", "molecule": "CC(=O)Oc1cccc(CCCl)c1", "product": "CC(=O)Oc1cc[c]c(CCCl)c1 + [H]", "bond_dissociation_enthalpy_ev": 4.920}
{"substituent": "amino", "molecule": "Nc1cccc(CCCl)c1", "product": "Nc1cc[c]c(CCCl)c1 + [H]", "bond_dissociation_enthalpy_ev": 4.931}
{"substituent": "fluoro", "molecule": "Fc1cccc(CCCl)c1", "product": "Fc1cc[c]c(CCCl)c1 + [H]", "bond_dissociation_enthalpy_ev": 4.932}
{"substituent": "methoxy", "molecule": "COc1cccc(CCCl)c1", "product": "COc1cc[c]c(CCCl)c1 + [H]", "bond_dissociation_enthalpy_ev": 4.933}

{"substituent": "bromo", "molecule": "CC(CCBr)C(=O)O", "product": "C[CH]C(=O)O + [CH2]CBr", "bond_dissociation_enthalpy_ev": 3.490}
{"substituent": "mercapto", "molecule": "CC(CCS)C(=O)O", "product": "C[CH]C(=O)O + [CH2]CS", "bond_dissociation_enthalpy_ev": 3.528}
{"substituent": "tert-butyl", "molecule": "CC(CCC(C)(C)C)C(=O)O", "product": "C[CH]C(=O)O + [CH2]CC(C)(C)C", "bond_dissociation_enthalpy_ev": 3.529}
{"substituent": "H", "molecule": "CCC(C)C(=O)O", "product": "[CH2]C + C[CH]C(=O)O", "bond_dissociation_enthalpy_ev": 3.531}
{"substituent": "isopropyl", "molecule": "CC(C)CCC(C)C(=O)O", "product": "[CH2]CC(C)C + C[CH]C(=O)O", "bond_dissociation_enthalpy_ev": 3.546}
{"substituent": "ethyl", "molecule": "CCCCC(C)C(=O)O", "product": "[CH2]CCC + C[CH]C(=O)O", "bond_dissociation_enthalpy_ev": 3.548}
{"substituent": "methyl", "molecule": "CCCC(C)C(=O)O", "product": "[CH2]CC + C[CH]C(=O)O", "bond_dissociation_enthalpy_ev": 3.548}
{"substituent": "formyl", "molecule": "CC(CCC=O)C(=O)O", "product": "C[CH]C(=O)O + [CH2]CC=O", "bond_dissociation_enthalpy_ev": 3.550}
{"substituent": "methylsulfonyl", "molecule": "CC(CCS(C)(=O)=O)C(=O)O", "product": "C[CH]C(=O)O + [CH2]CS(C)(=O)=O", "bond_dissociation_enthalpy_ev": 3.553}
{"substituent": "chloro", "molecule": "CC(CCCl)C(=O)O", "product": "C[CH]C(=O)O + [CH2]CCl", "bond_dissociation_enthalpy_ev": 3.568}
{"substituent": "vinyl", "molecule": "C=CCCC(C)C(=O)O", "product": "[CH2]CC=C + C[CH]C(=O)O", "bond_dissociation_enthalpy_ev": 3.571}
{"substituent": "trifluoromethyl", "molecule": "CC(CCC(F)(F)F)C(=O)O", "product": "C[CH]C(=O)O + [CH2]CC(F)(F)F", "bond_dissociation_enthalpy_ev": 3.583}
{"substituent": "hydroxymethyl", "molecule": "CC(CCCO)C(=O)O", "product": "C[CH]C(=O)O + [CH2]CCO", "bond_dissociation_enthalpy_ev": 3.586}
{"substituent": "methoxycarbonyl", "molecule": "COC(=O)CCC(C)C(=O)O", "product": "[CH2]CC(=O)OC + C[CH]C(=O)O", "bond_dissociation_enthalpy_ev": 3.589}
{"substituent": "hydroxy", "molecule": "CC(CCO)C(=O)O", "product": "C[CH]C(=O)O + [CH2]CO", "bond_dissociation_enthalpy_ev": 3.594}
{"substituent": "acetoxy", "molecule": "CC(=O)OCCC(C)C(=O)O", "product": "[CH2]COC(C)=O + C[CH]C(=O)O", "bond_dissociation_enthalpy_ev": 3.605}
{"substituent": "methoxy", "molecule": "COCCC(C)C(=O)O", "product": "[CH2]COC + C[CH]C(=O)O", "bond_dissociation_enthalpy_ev": 3.609}
{"substituent": "dimethylamino", "molecule": "CC(CCN(C)C)C(=O)O", "product": "C[CH]C(=O)O + [CH2]CN(C)C", "bond_dissociation_enthalpy_ev": 3.631}
{"substituent": "carbamoyl", "molecule": "CC(CCC(N)=O)C(=O)O", "product": "C[CH]C(=O)O + [CH2]CC(N)=O", "bond_dissociation_enthalpy_ev": 3.636}
{"substituent": "acetamido", "molecule": "CC(=O)NCCC(C)C(=O)O", "product": "[CH2]CNC(C)=O + C[CH]C(=O)O", "bond_dissociation_enthalpy_ev": 3.636}